**Conformers (computed, isolated molecules, atoms numbered as in the SMILES, hydrogens last, ±0.1 kcal/mol)**

CC(=O)Nc1cnc(C(C)(C)C)nc1NC(C)=O

conformer	shape	energy above the lowest (kcal/mol)
1	C1-C2-N4-C5 -179°; C2-N4-C5-C6 35°; N7-C8-C9-C10 59°; N13-C14-N15-C16 140°; C14-N15-C16-C17 -166°; hydrogen bond N4-H···O18 1.80 Å	0.00
2	C1-C2-N4-C5 -173°; C2-N4-C5-C6 129°; N7-C8-C9-C10 117°; N13-C14-N15-C16 20°; C14-N15-C16-C17 14°; hydrogen bond N15-H···O3 1.92 Å	3.57
3	C1-C2-N4-C5 1°; C2-N4-C5-C6 55°; N7-C8-C9-C10 90°; N13-C14-N15-C16 135°; C14-N15-C16-C17 -171°; hydrogen bond N4-H···O18 1.92 Å	4.03
4	C1-C2-N4-C5 175°; C2-N4-C5-C6 -133°; N7-C8-C9-C10 -1°; N13-C14-N15-C16 -34°; C14-N15-C16-C17 174°; hydrogen bond N15-H···O3 1.85 Å	5.38

CC(=O)/C=N/CNC(C)=O

conformer	shape	energy above the lowest (kcal/mol)
1	C1-C2-C4-N5 5°; C4-N5-C6-N7 116°; N5-C6-N7-C8 -78°; C6-N7-C8-C9 170°	0.00
2	C1-C2-C4-N5 3°; C4-N5-C6-N7 113°; N5-C6-N7-C8 -78°; C6-N7-C8-C9 172°	0.02
3	C1-C2-C4-N5 -1°; C4-N5-C6-N7 -145°; N5-C6-N7-C8 178°; C6-N7-C8-C9 178°	1.63
4	C1-C2-C4-N5 -1°; C4-N5-C6-N7 -176°; N5-C6-N7-C8 178°; C6-N7-C8-C9 179°	1.94

C=C(CO/C=C\CN)C1CCC1

conformer	shape	energy above the lowest (kcal/mol)
1	C1-C2-C3-O4 124°; C2-C3-O4-C5 -71°; C3-O4-C5-C6 164°; C5-C6-C7-N8 -127°; C6-C7-N8-H21 -178°	0.00
2	C1-C2-C3-O4 122°; C2-C3-O4-C5 -71°; C3-O4-C5-C6 165°; C5-C6-C7-N8 110°; C6-C7-N8-H21 -56°	0.36
3	C1-C2-C3-O4 -129°; C2-C3-O4-C5 -179°; C3-O4-C5-C6 159°; C5-C6-C7-N8 -129°; C6-C7-N8-H21 -178°	1.15
4	C1-C2-C3-O4 126°; C2-C3-O4-C5 173°; C3-O4-C5-C6 -173°; C5-C6-C7-N8 105°; C6-C7-N8-H21 60°	1.42
5	C1-C2-C3-O4 126°; C2-C3-O4-C5 131°; C3-O4-C5-C6 -178°; C5-C6-C7-N8 109°; C6-C7-N8-H21 60°	1.71